Conformers (calculated, gas phase, atoms numbered as in the SMILES, hydrogens last, from a machine-learned potential, ±0.004 eV)

Cc1ccc(/C=C/C=C\CO)cc1

conformer: shape | ΔE (eV)
1: C4-C5-C6-C7 179°; C6-C7-C8-C9 179°; C8-C9-C10-O11 120°; C9-C10-O11-H25 -53° | 0.000
2: C4-C5-C6-C7 -2°; C6-C7-C8-C9 180°; C8-C9-C10-O11 -120°; C9-C10-O11-H25 53° | 0.001
3: C4-C5-C6-C7 -9°; C6-C7-C8-C9 178°; C8-C9-C10-O11 60°; C9-C10-O11-H25 43° | 0.034
4: C4-C5-C6-C7 -8°; C6-C7-C8-C9 177°; C8-C9-C10-O11 138°; C9-C10-O11-H25 174° | 0.053
5: C4-C5-C6-C7 -178°; C6-C7-C8-C9 -179°; C8-C9-C10-O11 0°; C9-C10-O11-H25 -179° | 0.085

Cc1ccc(/C=C\C=C\CO)cc1

1: C4-C5-C6-C7 141°; C6-C7-C8-C9 175°; C8-C9-C10-O11 -120°; C9-C10-O11-H25 54° | 0.000
2: C4-C5-C6-C7 143°; C6-C7-C8-C9 176°; C8-C9-C10-O11 -3°; C9-C10-O11-H25 -63° | 0.016
3: C4-C5-C6-C7 41°; C6-C7-C8-C9 -177°; C8-C9-C10-O11 -127°; C9-C10-O11-H25 -172° | 0.054
4: C4-C5-C6-C7 142°; C6-C7-C8-C9 175°; C8-C9-C10-O11 117°; C9-C10-O11-H25 62° | 0.062
5: C4-C5-C6-C7 47°; C6-C7-C8-C9 48°; C8-C9-C10-O11 119°; C9-C10-O11-H25 -43° | 0.175

COC([SiH3])(CCCO)OC

1: C1-O2-C3-Si4 -53°; O2-C3-C5-C6 68°; C3-C5-C6-C7 -174°; C5-C6-C7-O8 61°; C6-C7-O8-H23 62° | 0.000
2: C1-O2-C3-Si4 -53°; O2-C3-C5-C6 68°; C3-C5-C6-C7 -177°; C5-C6-C7-O8 -178°; C6-C7-O8-H23 -61° | 0.013
3: C1-O2-C3-Si4 -54°; O2-C3-C5-C6 -173°; C3-C5-C6-C7 171°; C5-C6-C7-O8 176°; C6-C7-O8-H23 61° | 0.037
4: C1-O2-C3-Si4 178°; O2-C3-C5-C6 54°; C3-C5-C6-C7 -175°; C5-C6-C7-O8 179°; C6-C7-O8-H23 179° | 0.038
5: C1-O2-C3-Si4 175°; O2-C3-C5-C6 -77°; C3-C5-C6-C7 -71°; C5-C6-C7-O8 85°; C6-C7-O8-H23 -58°; hydrogen bond O8-H···O9 1.82 Å | 0.070

OB(O)c1nc2nnccc2cc1/C=N\OCOC(F)(F)F

1: H23-O1-B2-O3 0°; O1-B2-O3-H24 -179°; O1-B2-C4-N5 178°; C12-C13-C14-N15 32°; C14-N15-O16-C17 163°; hydrogen bond O3-H···N5 2.11 Å | 0.000
2: H23-O1-B2-O3 -175°; O1-B2-O3-H24 0°; O1-B2-C4-N5 -10°; C12-C13-C14-N15 113°; C14-N15-O16-C17 -166°; hydrogen bond O1-H···N5 2.17 Å | 0.011
3: H23-O1-B2-O3 5°; O1-B2-O3-H24 173°; O1-B2-C4-N5 -159°; C12-C13-C14-N15 -120°; C14-N15-O16-C17 -172°; hydrogen bond O3-H···N5 2.25 Å | 0.078
4: H23-O1-B2-O3 1°; O1-B2-O3-H24 -2°; O1-B2-C4-N5 8°; C12-C13-C14-N15 45°; C14-N15-O16-C17 158° | 0.382